## Vibrations, calculated (isolated molecules, harmonic)

### CCO[C@@H]1CO[C@H]([Si](C)(C)C)C1, C9H20O2Si

Harmonic vibrations (cm^-1): 20, 31, 80, 91, 103, 124, 138, 154, 160, 164, 187, 201, 202, 238, 250, 288, 324, 386, 419, 497, 527, 632, 679, 702, 705, 732, 743, 765, 791, 824, 849, 865, 866, 877, 916, 929, 961, 995, 1041, 1062, 1102, 1112, 1159, 1175, 1191, 1211, 1238, 1272, 1287, 1287, 1294, 1306, 1318, 1323, 1340, 1372, 1389, 1410, 1445, 1457, 1461, 1462, 1468, 1471, 1478, 1483, 1492, 1502, 1509, 1534, 2929, 2983, 2996, 3015, 3020, 3025, 3029, 3030, 3050, 3050, 3108, 3108, 3110, 3111, 3114, 3119, 3121, 3130, 3133, 3135
Zero-point energy: 175.0 kcal/mol
Entropy at 298.15 K (vibrations below 60 cm^-1 counted as 60): 532.2 J/(mol K)
Rotational constants (GHz): 1.440, 0.398, 0.366

### C#CCC(=O)CC(=O)B(O)O, C6H7BO4

Harmonic vibrations (cm^-1): 28, 47, 63, 90, 121, 185, 194, 290, 318, 348, 363, 434, 470, 523, 538, 644, 653, 657, 672, 678, 774, 788, 816, 914, 974, 979, 1047, 1085, 1122, 1154, 1218, 1225, 1307, 1329, 1378, 1460, 1470, 1515, 1707, 1762, 2182, 3038, 3054, 3123, 3142, 3460, 3683, 3818
Zero-point energy: 81.3 kcal/mol
Entropy at 298.15 K (vibrations below 60 cm^-1 counted as 60): 448.1 J/(mol K)
Rotational constants (GHz): 2.314, 0.584, 0.501

### N#Cc1ccc(CC=C=CC(N)=O)cc1, C12H10N2O

Harmonic vibrations (cm^-1): 19, 28, 56, 69, 85, 135, 146, 191, 234, 298, 331, 363, 392, 409, 420, 469, 506, 529, 547, 558, 582, 603, 656, 660, 716, 756, 813, 837, 858, 863, 889, 906, 921, 977, 995, 1023, 1040, 1104, 1123, 1129, 1190, 1199, 1219, 1232, 1275, 1316, 1326, 1349, 1369, 1431, 1445, 1490, 1547, 1613, 1621, 1660, 1762, 2012, 2282, 3058, 3112, 3150, 3177, 3183, 3193, 3208, 3210, 3590, 3723
Zero-point energy: 120.3 kcal/mol
Entropy at 298.15 K (vibrations below 60 cm^-1 counted as 60): 499.4 J/(mol K)
Rotational constants (GHz): 1.165, 0.274, 0.229